Electron affinities of radicals (computed, isolated molecules, 298.15 K, ±0.02 eV):

radical	anion	electron affinity (eV)
O=CC1CC([N+](=O)[O-])C[CH]C1=O	O=CC1CC([N+](=O)[O-])C[CH-]C1=O	2.620
O=C[C]1CC([N+](=O)[O-])CCC1=O	O=C[C-]1CC([N+](=O)[O-])CCC1=O	3.190